Vibrations, computed (isolated molecules, harmonic)

CC(=O)[C@H]1CCCCN[C@H]1OC(F)(F)F, C9H14F3NO2

Vibrational wavenumbers, cm⁻¹: 19, 51, 57, 70, 100, 145, 150, 168, 214, 240, 250, 299, 319, 375, 407, 435, 468, 496, 545, 559, 571, 609, 629, 680, 713, 736, 755, 812, 835, 878, 902, 905, 969, 981, 1010, 1020, 1041, 1057, 1100, 1125, 1171, 1181, 1213, 1226, 1233, 1254, 1275, 1282, 1298, 1310, 1317, 1356, 1373, 1390, 1393, 1398, 1405, 1410, 1441, 1470, 1487, 1490, 1497, 1507, 1514, 1531, 1766, 3033, 3038, 3040, 3045, 3050, 3057, 3076, 3086, 3091, 3102, 3114, 3123, 3166, 3588
Zero-point energy: 619.0 kJ/mol
Entropy at 298.15 K (vibrations below 60 cm^-1 counted as 60): 507.0 J/(mol K)
Rotational constants (GHz): 0.743, 0.536, 0.374

CC(=O)[C@H]1CCCCN[C@@H]1OC(F)(F)F, C9H14F3NO2

Vibrational wavenumbers, cm⁻¹: 28, 46, 52, 81, 115, 136, 152, 164, 215, 259, 266, 298, 330, 350, 394, 426, 450, 496, 526, 575, 593, 600, 629, 654, 684, 698, 806, 807, 846, 856, 921, 936, 948, 972, 984, 1017, 1038, 1064, 1109, 1133, 1152, 1172, 1188, 1218, 1229, 1241, 1269, 1281, 1316, 1319, 1327, 1346, 1376, 1389, 1395, 1400, 1408, 1427, 1447, 1472, 1479, 1484, 1491, 1497, 1505, 1529, 1779, 3012, 3015, 3033, 3034, 3041, 3051, 3070, 3084, 3092, 3094, 3111, 3119, 3165, 3610
Zero-point energy: 618.0 kJ/mol
Entropy at 298.15 K (vibrations below 60 cm^-1 counted as 60): 506.1 J/(mol K)
Rotational constants (GHz): 0.760, 0.484, 0.340

C[C@]1(C#CC2CCCCCCC2)CCCc2ocnc2C1, C19H27NO

Vibrational wavenumbers, cm⁻¹: 13, 21, 35, 51, 69, 102, 134, 168, 200, 211, 217, 246, 252, 259, 270, 290, 298, 308, 340, 351, 358, 376, 413, 437, 458, 470, 485, 511, 549, 557, 609, 637, 663, 675, 698, 738, 775, 776, 786, 814, 835, 836, 841, 873, 891, 899, 924, 942, 951, 966, 976, 987, 999, 1017, 1032, 1054, 1072, 1088, 1096, 1110, 1126, 1129, 1132, 1140, 1144, 1156, 1161, 1198, 1212, 1214, 1230, 1236, 1259, 1268, 1281, 1289, 1291, 1296, 1311, 1322, 1330, 1343, 1356, 1361, 1369, 1379, 1380, 1390, 1392, 1395, 1401, 1404, 1410, 1416, 1425, 1481, 1483, 1487, 1490, 1493, 1496, 1497, 1498, 1499, 1507, 1512, 1514, 1529, 1552, 1686, 2296, 3008, 3015, 3016, 3019, 3024, 3027, 3029, 3038, 3040, 3041, 3043, 3046, 3050, 3056, 3060, 3064, 3067, 3068, 3082, 3085, 3088, 3093, 3099, 3105, 3108, 3123, 3280
Zero-point energy: 1124.2 kJ/mol
Entropy at 298.15 K (vibrations below 60 cm^-1 counted as 60): 592.6 J/(mol K)
Rotational constants (GHz): 0.490, 0.207, 0.174

O=CCC(=O)C(F)(F)F, C4H3F3O2

Vibrational wavenumbers, cm⁻¹: 18, 48, 83, 169, 227, 259, 341, 414, 485, 510, 580, 612, 735, 774, 842, 1019, 1050, 1079, 1184, 1206, 1256, 1294, 1381, 1412, 1451, 1782, 1814, 2985, 3050, 3147
Zero-point energy: 186.7 kJ/mol
Entropy at 298.15 K (vibrations below 60 cm^-1 counted as 60): 394.0 J/(mol K)
Rotational constants (GHz): 3.035, 0.982, 0.889

OB(O)[C@@H]1N[C@@H]1B(O)O, C2H7B2NO4

Vibrational wavenumbers, cm⁻¹: 24, 70, 109, 137, 235, 238, 378, 383, 484, 532, 550, 564, 624, 654, 680, 736, 745, 805, 869, 903, 970, 1025, 1028, 1035, 1060, 1063, 1150, 1185, 1233, 1288, 1334, 1418, 1451, 1474, 1499, 3136, 3147, 3533, 3796, 3807, 3857, 3858
Zero-point energy: 317.4 kJ/mol
Entropy at 298.15 K (vibrations below 60 cm^-1 counted as 60): 399.1 J/(mol K)
Rotational constants (GHz): 2.230, 1.133, 1.069

C=C(C)[C@H](O)CC, C6H12O

Vibrational wavenumbers, cm⁻¹: 73, 109, 176, 200, 227, 274, 296, 338, 404, 454, 538, 587, 738, 762, 839, 915, 926, 983, 1015, 1050, 1069, 1078, 1116, 1125, 1260, 1292, 1325, 1349, 1372, 1410, 1417, 1424, 1461, 1485, 1501, 1506, 1507, 1517, 1702, 2999, 3036, 3039, 3053, 3090, 3102, 3114, 3122, 3130, 3138, 3226, 3833
Zero-point energy: 446.8 kJ/mol
Entropy at 298.15 K (vibrations below 60 cm^-1 counted as 60): 376.6 J/(mol K)
Rotational constants (GHz): 2.903, 2.159, 1.745